# Conformers, calculated (gas phase, atoms numbered as in the SMILES, hydrogens last, machine-learned potential, ±0.1 kcal/mol)

## C=Cc1cccc(O[C@@H]2C[C@@H]3NCC[C@@H]3O[C@H]2[N+](=O)[O-])c1

| conformer | shape | ΔE (kcal/mol) |
| --- | --- | --- |
| 1 | C1-C2-C3-C4 0°; C6-C7-O8-C9 1°; C7-O8-C9-C10 -161°; O16-C17-N18-O19 10°; O8 on C9 axial; N12 on C11 axial; C14 on C15 equatorial; N18 on C17 axial | 0.00 |
| 2 | C1-C2-C3-C4 -1°; C6-C7-O8-C9 4°; C7-O8-C9-C10 -163°; O16-C17-N18-O19 -169°; O8 on C9 axial; N12 on C11 axial; C14 on C15 equatorial; N18 on C17 axial | 0.26 |
| 3 | C1-C2-C3-C4 178°; C6-C7-O8-C9 56°; C7-O8-C9-C10 -173°; O16-C17-N18-O19 9°; O8 on C9 axial; N12 on C11 axial; C14 on C15 equatorial; N18 on C17 axial | 1.58 |
| 4 | C1-C2-C3-C4 164°; C6-C7-O8-C9 -168°; C7-O8-C9-C10 -170°; O16-C17-N18-O19 80° | 2.90 |
| 5 | C1-C2-C3-C4 171°; C6-C7-O8-C9 -3°; C7-O8-C9-C10 -79°; O16-C17-N18-O19 61° | 3.66 |

## C=Cc1cccc(O[C@@H]2C[C@@H]3NCC[C@H]3O[C@@H]2[N+](=O)[O-])c1

| conformer | shape | ΔE (kcal/mol) |
| --- | --- | --- |
| 1 | C1-C2-C3-C4 -168°; C6-C7-O8-C9 59°; C7-O8-C9-C10 -152°; O16-C17-N18-O19 -59°; O8 on C9 equatorial; N12 on C11 equatorial; C14 on C15 equatorial; N18 on C17 axial | 0.00 |
| 2 | C1-C2-C3-C4 -4°; C6-C7-O8-C9 7°; C7-O8-C9-C10 -158°; O16-C17-N18-O19 129°; O8 on C9 equatorial; N12 on C11 equatorial; C14 on C15 equatorial; N18 on C17 axial | 0.01 |
| 3 | C1-C2-C3-C4 -171°; C6-C7-O8-C9 14°; C7-O8-C9-C10 -161°; O16-C17-N18-O19 130°; O8 on C9 equatorial; N12 on C11 equatorial; C14 on C15 equatorial; N18 on C17 axial | 0.08 |
| 4 | C1-C2-C3-C4 -5°; C6-C7-O8-C9 -5°; C7-O8-C9-C10 -77°; O16-C17-N18-O19 -62°; O8 on C9 equatorial; N12 on C11 equatorial; C14 on C15 equatorial; N18 on C17 axial | 0.14 |
| 5 | C1-C2-C3-C4 14°; C6-C7-O8-C9 -171°; C7-O8-C9-C10 -161°; O16-C17-N18-O19 -53°; O8 on C9 equatorial; N12 on C11 equatorial; C14 on C15 equatorial; N18 on C17 axial | 0.17 |

## C=Cc1cccc(O[C@@H]2C[C@H]3NCC[C@@H]3O[C@@H]2[N+](=O)[O-])c1

| conformer | shape | ΔE (kcal/mol) |
| --- | --- | --- |
| 1 | C1-C2-C3-C4 1°; C6-C7-O8-C9 179°; C7-O8-C9-C10 -80°; O16-C17-N18-O19 172°; O8 on C9 axial; N12 on C11 equatorial; C14 on C15 equatorial; N18 on C17 equatorial | 0.00 |
| 2 | C1-C2-C3-C4 -178°; C6-C7-O8-C9 -59°; C7-O8-C9-C10 -88°; O16-C17-N18-O19 -3°; O8 on C9 axial; N12 on C11 equatorial; C14 on C15 equatorial; N18 on C17 equatorial | 0.32 |
| 3 | C1-C2-C3-C4 168°; C6-C7-O8-C9 176°; C7-O8-C9-C10 -78°; O16-C17-N18-O19 -7°; O8 on C9 axial; N12 on C11 equatorial; C14 on C15 equatorial; N18 on C17 equatorial | 0.40 |
| 4 | C1-C2-C3-C4 -1°; C6-C7-O8-C9 2°; C7-O8-C9-C10 -83°; O16-C17-N18-O19 173°; O8 on C9 axial; N12 on C11 equatorial; C14 on C15 equatorial; N18 on C17 equatorial | 0.58 |
| 5 | C1-C2-C3-C4 -174°; C6-C7-O8-C9 -2°; C7-O8-C9-C10 -79°; O16-C17-N18-O19 173°; O8 on C9 axial; N12 on C11 equatorial; C14 on C15 equatorial; N18 on C17 equatorial | 0.59 |

## C=Cc1cccc(OCC)c1S(C)(=O)=O

| conformer | shape | ΔE (kcal/mol) |
| --- | --- | --- |
| 1 | C1-C2-C3-C4 40°; C6-C7-O8-C9 77°; C7-O8-C9-C10 171°; C7-C11-S12-C13 -64° | 0.00 |
| 2 | C1-C2-C3-C4 39°; C6-C7-O8-C9 -73°; C7-O8-C9-C10 -171°; C7-C11-S12-C13 65° | 0.05 |
| 3 | C1-C2-C3-C4 44°; C6-C7-O8-C9 13°; C7-O8-C9-C10 173°; C7-C11-S12-C13 -64° | 0.44 |
| 4 | C1-C2-C3-C4 -43°; C6-C7-O8-C9 -47°; C7-O8-C9-C10 -62°; C7-C11-S12-C13 63° | 1.05 |